Calculated vibrations (gas phase, harmonic)

**OC[C@@H](Cl)C1CCC1, C6H11ClO**

Vibrational wavenumbers, cm⁻¹: 78, 109, 132, 159, 215, 319, 349, 385, 407, 489, 647, 693, 789, 808, 913, 939, 962, 973, 991, 1034, 1078, 1113, 1134, 1180, 1206, 1214, 1228, 1260, 1262, 1269, 1288, 1295, 1302, 1391, 1401, 1436, 1483, 1492, 1503, 1518, 3017, 3053, 3057, 3064, 3073, 3085, 3098, 3119, 3128, 3140, 3807
Zero-point energy: 103.1 kcal/mol
Entropy at 298.15 K (vibrations below 60 cm^-1 counted as 60): 385.3 J/(mol K)
Rotational constants (GHz): 2.763, 1.082, 0.818

**COC(=O)[C@@H]1CCC[C@@H]2CCCc3cnnnc3[C@@H]21, C14H19N3O2**

Vibrational wavenumbers, cm⁻¹: 32, 57, 77, 84, 106, 133, 151, 161, 172, 198, 217, 271, 303, 310, 328, 334, 373, 387, 428, 438, 470, 499, 508, 529, 589, 652, 677, 708, 757, 775, 794, 819, 835, 852, 862, 886, 917, 928, 957, 964, 969, 985, 998, 1006, 1044, 1069, 1076, 1098, 1114, 1126, 1128, 1148, 1169, 1186, 1194, 1204, 1220, 1237, 1248, 1264, 1273, 1287, 1290, 1302, 1307, 1322, 1338, 1345, 1359, 1365, 1380, 1382, 1395, 1396, 1404, 1415, 1441, 1479, 1486, 1487, 1496, 1496, 1498, 1507, 1508, 1510, 1579, 1612, 1774, 2996, 2998, 3012, 3018, 3026, 3036, 3046, 3051, 3066, 3066, 3070, 3074, 3077, 3083, 3098, 3124, 3149, 3176, 3180
Zero-point energy: 202.7 kcal/mol
Entropy at 298.15 K (vibrations below 60 cm^-1 counted as 60): 538.9 J/(mol K)
Rotational constants (GHz): 0.514, 0.362, 0.281

**COC(=O)[C@@H]1CCC[C@H]2CCCc3cnnnc3[C@@H]21, C14H19N3O2**

Vibrational wavenumbers, cm⁻¹: 44, 57, 65, 114, 122, 138, 157, 168, 193, 218, 240, 256, 294, 306, 329, 358, 363, 374, 401, 446, 464, 515, 516, 531, 603, 626, 675, 724, 769, 787, 814, 823, 838, 850, 878, 893, 909, 936, 952, 966, 978, 984, 1009, 1021, 1041, 1069, 1079, 1086, 1115, 1119, 1130, 1142, 1164, 1185, 1186, 1202, 1213, 1233, 1236, 1253, 1261, 1270, 1285, 1290, 1320, 1324, 1333, 1346, 1374, 1379, 1389, 1393, 1396, 1403, 1406, 1410, 1420, 1478, 1480, 1489, 1496, 1496, 1496, 1498, 1506, 1507, 1576, 1602, 1781, 2973, 2995, 3001, 3025, 3026, 3033, 3045, 3056, 3062, 3064, 3079, 3082, 3084, 3086, 3094, 3095, 3144, 3175, 3177
Zero-point energy: 202.8 kcal/mol
Entropy at 298.15 K (vibrations below 60 cm^-1 counted as 60): 534.3 J/(mol K)
Rotational constants (GHz): 0.510, 0.391, 0.247

**CC(=O)O/C=C\C(=O)OCC(N)=O, C7H9NO5**

Vibrational wavenumbers, cm⁻¹: 23, 31, 42, 75, 80, 87, 143, 157, 224, 247, 287, 303, 394, 412, 421, 466, 526, 572, 591, 639, 662, 726, 746, 758, 834, 877, 899, 984, 993, 1009, 1022, 1054, 1073, 1118, 1144, 1202, 1247, 1287, 1295, 1377, 1411, 1417, 1443, 1478, 1481, 1484, 1625, 1710, 1764, 1774, 1836, 3069, 3080, 3144, 3181, 3188, 3215, 3236, 3568, 3715
Zero-point energy: 104.1 kcal/mol
Entropy at 298.15 K (vibrations below 60 cm^-1 counted as 60): 495.0 J/(mol K)
Rotational constants (GHz): 2.292, 0.300, 0.279